# Calculated vibrations (isolated molecules, harmonic)

## O=S(=O)(CS[C@@H]1CC[C@@H]2CCCC[C@H]21)[C@@]12NCCC[C@H]1CCCS2, C18H31NO2S3

Frequencies (harmonic, cm-1): 17, 22, 31, 54, 87, 97, 110, 111, 138, 149, 175, 182, 187, 203, 222, 240, 251, 284, 290, 318, 320, 322, 335, 349, 365, 367, 391, 398, 431, 443, 453, 472, 485, 490, 510, 532, 539, 562, 603, 622, 680, 716, 758, 769, 794, 799, 808, 819, 828, 853, 856, 868, 882, 886, 893, 894, 910, 938, 939, 952, 964, 982, 985, 1010, 1031, 1033, 1068, 1074, 1080, 1083, 1096, 1101, 1111, 1120, 1131, 1138, 1139, 1143, 1154, 1173, 1177, 1184, 1203, 1209, 1211, 1220, 1226, 1229, 1259, 1273, 1278, 1282, 1289, 1301, 1304, 1308, 1325, 1327, 1337, 1341, 1343, 1346, 1351, 1373, 1374, 1376, 1378, 1384, 1386, 1393, 1399, 1405, 1408, 1412, 1429, 1483, 1487, 1487, 1490, 1491, 1492, 1494, 1498, 1506, 1506, 1513, 1518, 1526, 2976, 2988, 3001, 3005, 3013, 3014, 3018, 3022, 3033, 3036, 3037, 3042, 3046, 3054, 3057, 3063, 3067, 3074, 3076, 3079, 3082, 3084, 3091, 3092, 3096, 3097, 3114, 3119, 3124, 3178, 3512
Zero-point energy: 302.3 kcal/mol
Entropy at 298.15 K (vibrations below 60 cm^-1 counted as 60): 662.3 J/(mol K)
Rotational constants (GHz): 0.375, 0.117, 0.105

## O=S(=O)(CS[C@@H]1CC[C@@H]2CCCC[C@H]21)[C@]12NCCC[C@@H]1CCCS2, C18H31NO2S3

Frequencies (harmonic, cm-1): 14, 21, 30, 53, 86, 101, 108, 112, 134, 167, 178, 180, 186, 208, 237, 258, 264, 270, 280, 285, 314, 322, 328, 348, 365, 375, 389, 394, 419, 441, 443, 452, 486, 494, 523, 536, 538, 559, 602, 604, 680, 722, 735, 757, 777, 802, 808, 814, 823, 850, 856, 859, 883, 884, 892, 893, 925, 937, 941, 950, 962, 981, 982, 1001, 1026, 1029, 1068, 1079, 1083, 1084, 1092, 1097, 1104, 1121, 1126, 1133, 1139, 1153, 1167, 1175, 1179, 1188, 1206, 1215, 1220, 1221, 1228, 1238, 1261, 1271, 1282, 1288, 1292, 1301, 1305, 1306, 1318, 1327, 1332, 1333, 1341, 1346, 1354, 1373, 1374, 1376, 1377, 1386, 1387, 1392, 1397, 1406, 1407, 1409, 1414, 1485, 1487, 1488, 1489, 1491, 1492, 1495, 1497, 1506, 1507, 1512, 1519, 1523, 2975, 2989, 3010, 3011, 3013, 3018, 3023, 3033, 3035, 3037, 3040, 3041, 3048, 3052, 3054, 3063, 3068, 3068, 3077, 3081, 3082, 3082, 3085, 3093, 3096, 3104, 3109, 3110, 3122, 3161, 3534
Zero-point energy: 302.1 kcal/mol
Entropy at 298.15 K (vibrations below 60 cm^-1 counted as 60): 661.6 J/(mol K)
Rotational constants (GHz): 0.420, 0.114, 0.108

## O=S(=O)(CS[C@@H]1CC[C@@H]2CCCC[C@H]21)[C@]12NCCC[C@H]1CCCS2, C18H31NO2S3

Frequencies (harmonic, cm-1): 17, 25, 32, 55, 79, 81, 116, 132, 155, 159, 163, 165, 190, 194, 202, 256, 262, 278, 292, 302, 320, 320, 333, 352, 367, 382, 390, 425, 436, 442, 458, 464, 482, 495, 516, 548, 559, 576, 595, 614, 688, 710, 736, 776, 790, 802, 814, 832, 840, 850, 853, 857, 870, 877, 889, 897, 923, 933, 935, 950, 958, 980, 989, 1010, 1030, 1032, 1049, 1068, 1076, 1081, 1095, 1099, 1104, 1108, 1120, 1135, 1140, 1150, 1164, 1179, 1184, 1194, 1196, 1209, 1216, 1223, 1228, 1241, 1254, 1268, 1276, 1292, 1294, 1296, 1309, 1317, 1322, 1323, 1327, 1337, 1346, 1348, 1357, 1374, 1375, 1375, 1380, 1384, 1385, 1396, 1403, 1405, 1407, 1412, 1418, 1476, 1485, 1487, 1489, 1491, 1492, 1493, 1494, 1498, 1503, 1505, 1512, 1512, 2968, 2983, 2989, 3010, 3013, 3018, 3022, 3033, 3036, 3038, 3039, 3042, 3045, 3046, 3058, 3067, 3067, 3068, 3074, 3077, 3079, 3085, 3086, 3091, 3093, 3098, 3100, 3116, 3128, 3136, 3524
Zero-point energy: 302.1 kcal/mol
Entropy at 298.15 K (vibrations below 60 cm^-1 counted as 60): 661.5 J/(mol K)
Rotational constants (GHz): 0.398, 0.124, 0.110

## O=S(=O)(Cc1ccccc1)Nc1ncccn1, C11H11N3O2S

Frequencies (harmonic, cm-1): 18, 34, 52, 76, 98, 119, 186, 217, 250, 280, 338, 353, 361, 409, 411, 448, 466, 521, 542, 552, 613, 628, 639, 672, 709, 731, 789, 808, 818, 839, 860, 877, 901, 938, 950, 990, 1006, 1008, 1008, 1009, 1020, 1051, 1097, 1098, 1114, 1160, 1175, 1189, 1201, 1225, 1231, 1266, 1299, 1333, 1352, 1365, 1398, 1427, 1453, 1479, 1491, 1497, 1534, 1621, 1632, 1635, 1655, 3072, 3146, 3172, 3183, 3183, 3186, 3191, 3200, 3210, 3231, 3615
Zero-point energy: 134.2 kcal/mol
Entropy at 298.15 K (vibrations below 60 cm^-1 counted as 60): 504.0 J/(mol K)
Rotational constants (GHz): 0.681, 0.328, 0.258

## O=S(=O)(Cc1ccn(CNc2ccccn2)n1)Nc1nnn[nH]1, C11H13N9O2S

Frequencies (harmonic, cm-1): 33, 50, 56, 68, 81, 90, 98, 106, 135, 157, 172, 229, 238, 275, 310, 318, 348, 371, 385, 407, 418, 454, 474, 535, 541, 553, 586, 621, 640, 666, 668, 723, 731, 738, 756, 760, 768, 774, 805, 812, 823, 865, 887, 895, 901, 923, 962, 986, 1012, 1012, 1016, 1021, 1023, 1048, 1052, 1070, 1075, 1082, 1107, 1138, 1139, 1148, 1167, 1184, 1215, 1242, 1264, 1280, 1284, 1302, 1322, 1353, 1374, 1388, 1396, 1416, 1436, 1440, 1452, 1469, 1489, 1508, 1517, 1554, 1558, 1581, 1626, 1637, 1657, 2978, 3081, 3095, 3148, 3163, 3183, 3192, 3207, 3222, 3258, 3277, 3413, 3636
Zero-point energy: 170.3 kcal/mol
Entropy at 298.15 K (vibrations below 60 cm^-1 counted as 60): 587.7 J/(mol K)
Rotational constants (GHz): 0.377, 0.220, 0.197

## O=S(=O)(Cc1ccnc2cn[nH]c12)c1ccccc1, C13H11N3O2S

Frequencies (harmonic, cm-1): 21, 33, 48, 96, 121, 184, 184, 207, 223, 254, 294, 306, 318, 408, 410, 434, 478, 502, 534, 543, 557, 590, 615, 620, 631, 689, 700, 705, 714, 761, 788, 805, 845, 864, 871, 883, 909, 946, 952, 969, 998, 1015, 1018, 1045, 1059, 1097, 1100, 1103, 1113, 1154, 1178, 1185, 1199, 1235, 1250, 1289, 1313, 1327, 1338, 1346, 1372, 1376, 1405, 1434, 1450, 1481, 1500, 1516, 1546, 1624, 1632, 1636, 1649, 3051, 3131, 3173, 3190, 3190, 3198, 3204, 3211, 3216, 3266, 3623
Zero-point energy: 142.2 kcal/mol
Entropy at 298.15 K (vibrations below 60 cm^-1 counted as 60): 510.7 J/(mol K)
Rotational constants (GHz): 0.536, 0.315, 0.264